Electron affinities of radicals, calculated (isolated molecules, 298.15 K, machine-learned potential, ±1.9 kJ/mol)

{"radical": "[CH2]C(=O)C(C)CC#N", "anion": "[CH2-]C(=O)C(C)CC#N", "electron_affinity_kj_per_mol": 230}
{"radical": "C[C](CC#N)C(C)=O", "anion": "CC(=O)[C-](C)CC#N", "electron_affinity_kj_per_mol": 201}
{"radical": "CC(=O)C(C)[CH]C#N", "anion": "CC(=O)C(C)[CH-]C#N", "electron_affinity_kj_per_mol": 174}